## Conformers, calculated (isolated molecules, atoms numbered as in the SMILES, hydrogens last, machine-learned potential, ±0.1 kcal/mol)

### N=C(CS)C1CCC1

conformer	shape	relative energy (kcal/mol)
1	N1-C2-C3-S4 -107°; C2-C3-S4-H12 61°; N1-C2-C5-C6 -11°	0.00
2	N1-C2-C3-S4 -2°; C2-C3-S4-H12 -72°; N1-C2-C5-C6 -110°	0.13
3	N1-C2-C3-S4 -114°; C2-C3-S4-H12 60°; N1-C2-C5-C6 -111°	1.05
4	N1-C2-C3-S4 -114°; C2-C3-S4-H12 63°; N1-C2-C5-C6 -49°	1.16
5	N1-C2-C3-S4 121°; C2-C3-S4-H12 79°; N1-C2-C5-C6 123°	1.17

### C[Si](C)(C)C1=CCC[C@H]1CC#N

conformer	shape	relative energy (kcal/mol)
1	C1-Si2-C5-C6 125°; C8-C9-C10-C11 58°	0.00
2	C1-Si2-C5-C6 -112°; C8-C9-C10-C11 -59°	0.30
3	C1-Si2-C5-C6 -118°; C8-C9-C10-C11 -164°	0.45
4	C1-Si2-C5-C6 -89°; C8-C9-C10-C11 -173°	0.73
5	C1-Si2-C5-C6 -53°; C8-C9-C10-C11 -67°	1.39

### CC[C@H](O)CC(C)C

conformer	shape	relative energy (kcal/mol)
1	C1-C2-C3-O4 -62°; C2-C3-O4-H15 60°; C2-C3-C5-C6 179°; C3-C5-C6-C7 59°	0.00
2	C1-C2-C3-O4 -175°; C2-C3-O4-H15 53°; C2-C3-C5-C6 176°; C3-C5-C6-C7 59°	0.38
3	C1-C2-C3-O4 -60°; C2-C3-O4-H15 63°; C2-C3-C5-C6 -60°; C3-C5-C6-C7 -57°	0.79
4	C1-C2-C3-O4 -59°; C2-C3-O4-H15 59°; C2-C3-C5-C6 -162°; C3-C5-C6-C7 -66°	1.42
5	C1-C2-C3-O4 -175°; C2-C3-O4-H15 -178°; C2-C3-C5-C6 49°; C3-C5-C6-C7 63°	1.83